## Geometry and vibrations, calculated (isolated molecules, Å, at the energy minimum)

### C#C/C=N\OC(=O)CO, C5H5NO3

Vibrational wavenumbers, cm⁻¹: 38, 98, 133, 144, 191, 266, 316, 346, 354, 536, 545, 578, 589, 668, 684, 786, 853, 900, 996, 1011, 1037, 1131, 1231, 1267, 1306, 1343, 1469, 1490, 1647, 1831, 2169, 3053, 3090, 3201, 3458, 3757
Zero-point energy: 60.8 kcal/mol
Entropy at 298.15 K (vibrations below 60 cm^-1 counted as 60): 395.4 J/(mol K)
Rotational constants (GHz): 4.815, 0.804, 0.692

14
C5H5NO3
C -0.8306 1.7028 -3.2101
C -0.0011 1.2491 -2.4617
C 1.0186 0.7308 -1.6173
N 0.8505 0.1634 -0.4800
O -0.5144 0.1128 -0.1587
C -0.7364 -0.4782 1.0496
O -1.8676 -0.5817 1.4285
C 0.4465 -0.9708 1.8488
O 0.0013 -1.5272 3.0531
H -1.5749 2.0975 -3.8572
H 2.0518 0.8032 -1.9271
H 0.9931 -1.7043 1.2538
H 1.1242 -0.1354 2.0296
H -0.9611 -1.4619 3.0485

### C#C/C=N/OC(=O)Cc1ccc(C#N)cc1, C12H8N2O2

Vibrational wavenumbers, cm⁻¹: 18, 35, 58, 79, 93, 107, 137, 150, 213, 224, 274, 303, 398, 408, 408, 444, 460, 479, 535, 549, 559, 618, 656, 661, 677, 682, 721, 780, 829, 855, 857, 892, 950, 953, 978, 994, 1010, 1042, 1065, 1127, 1154, 1200, 1218, 1228, 1273, 1312, 1328, 1352, 1361, 1446, 1476, 1548, 1614, 1632, 1660, 1834, 2174, 2281, 3090, 3153, 3157, 3184, 3195, 3211, 3212, 3459
Zero-point energy: 107.3 kcal/mol
Entropy at 298.15 K (vibrations below 60 cm^-1 counted as 60): 512.3 J/(mol K)
Rotational constants (GHz): 0.681, 0.341, 0.248

24
C12H8N2O2
C -3.7035 2.7173 0.6695
C -3.4094 1.6513 0.1888
C -3.1089 0.4074 -0.4316
N -2.2255 -0.3505 0.1031
O -2.1043 -1.5151 -0.6695
C -1.1070 -2.3609 -0.2432
O -0.9732 -3.3863 -0.8422
C -0.2310 -1.9094 0.9000
C 0.7699 -0.8808 0.4267
C 1.6953 -1.2198 -0.5611
C 2.6247 -0.2920 -1.0055
C 2.6343 0.9922 -0.4577
C 3.5946 1.9568 -0.9103
N 4.3689 2.7372 -1.2750
C 1.7120 1.3402 0.5297
C 0.7836 0.4045 0.9630
H -3.9539 3.6537 1.1037
H -3.6233 0.1183 -1.3420
H -0.8318 -1.5033 1.7075
H 0.2834 -2.8052 1.2406
H 1.6832 -2.2152 -0.9860
H 3.3411 -0.5533 -1.7704
H 1.7243 2.3364 0.9468
H 0.0566 0.6763 1.7151

### C#C/C=N/OC(=O)Cc1ccc(N)cc1, C11H10N2O2

Vibrational wavenumbers, cm⁻¹: 19, 38, 65, 85, 100, 113, 162, 214, 230, 276, 285, 335, 383, 413, 418, 456, 461, 472, 516, 541, 625, 639, 654, 654, 674, 703, 727, 817, 828, 832, 859, 878, 946, 949, 958, 975, 1011, 1035, 1064, 1094, 1143, 1151, 1200, 1226, 1272, 1306, 1319, 1347, 1355, 1363, 1473, 1477, 1559, 1630, 1635, 1657, 1675, 1832, 2173, 3087, 3152, 3153, 3169, 3171, 3184, 3192, 3461, 3566, 3668
Zero-point energy: 118.8 kcal/mol
Entropy at 298.15 K (vibrations below 60 cm^-1 counted as 60): 500.1 J/(mol K)
Rotational constants (GHz): 0.733, 0.421, 0.292

25
C11H10N2O2
C -2.2543 -0.2511 4.1870
C -1.1435 -0.0607 3.7577
C 0.1729 0.2182 3.2956
N 0.6425 -0.4678 2.3213
O 1.9446 -0.0309 2.0499
C 2.5011 -0.5985 0.9227
O 3.6335 -0.3017 0.6798
C 1.6325 -1.4815 0.0642
C 0.6876 -0.6439 -0.7678
C 1.1892 0.2222 -1.7385
C 0.3393 0.9975 -2.5133
C -1.0440 0.9245 -2.3363
N -1.8995 1.7458 -3.0750
C -1.5493 0.0621 -1.3628
C -0.6910 -0.7078 -0.5890
H -3.2339 -0.4296 4.5559
H 0.7562 1.0028 3.7657
H 2.3212 -2.0299 -0.5747
H 1.0719 -2.1802 0.6775
H 2.2593 0.2929 -1.8883
H 0.7480 1.6664 -3.2596
H -2.8354 1.3875 -3.1661
H -1.5303 2.0261 -3.9683
H -2.6187 -0.0004 -1.2071
H -1.0997 -1.3619 0.1693

### C#C/C=N\OC(=O)Cc1ccc(N)cc1, C11H10N2O2

Vibrational wavenumbers, cm⁻¹: 9, 15, 35, 60, 92, 119, 172, 206, 264, 274, 278, 339, 351, 394, 415, 424, 463, 518, 582, 619, 635, 652, 659, 668, 687, 712, 753, 808, 828, 851, 868, 893, 908, 950, 967, 971, 974, 1030, 1035, 1089, 1123, 1146, 1201, 1227, 1252, 1307, 1324, 1337, 1345, 1360, 1474, 1480, 1559, 1635, 1637, 1658, 1676, 1851, 2164, 3078, 3142, 3169, 3172, 3185, 3189, 3202, 3459, 3567, 3669
Zero-point energy: 118.9 kcal/mol
Entropy at 298.15 K (vibrations below 60 cm^-1 counted as 60): 502.0 J/(mol K)
Rotational constants (GHz): 0.941, 0.349, 0.282

25
C11H10N2O2
C 0.6769 4.1593 -1.2725
C 1.5063 3.6614 -0.5520
C 2.5288 3.1097 0.2731
N 2.3850 2.1876 1.1531
O 1.0479 1.7829 1.1980
C 0.8308 0.7648 2.1027
O 1.6602 0.3030 2.8219
C -0.6077 0.3292 1.9813
C -0.7627 -0.6223 0.8201
C -1.0433 -0.1529 -0.4612
C -1.1500 -1.0250 -1.5349
C -0.9707 -2.3974 -1.3529
N -1.1398 -3.2839 -2.4191
C -0.6847 -2.8713 -0.0718
C -0.5811 -1.9918 0.9966
H -0.0614 4.5926 -1.9010
H 3.5396 3.4799 0.1768
H -1.2361 1.2064 1.8373
H -0.8753 -0.1565 2.9160
H -1.1720 0.9095 -0.6237
H -1.3794 -0.6425 -2.5211
H -0.6472 -4.1549 -2.3123
H -0.9654 -2.8776 -3.3230
H -0.5484 -3.9330 0.0873
H -0.3506 -2.3768 1.9813

### C#C/C=N/OC(C)=O, C5H5NO2

Vibrational wavenumbers, cm⁻¹: 79, 106, 106, 189, 214, 252, 377, 457, 461, 550, 570, 646, 658, 676, 845, 949, 987, 1036, 1068, 1076, 1244, 1355, 1409, 1472, 1483, 1629, 1846, 2174, 3075, 3152, 3152, 3185, 3461
Zero-point energy: 57.1 kcal/mol
Entropy at 298.15 K (vibrations below 60 cm^-1 counted as 60): 378.5 J/(mol K)
Rotational constants (GHz): 7.867, 0.897, 0.809

13
C5H5NO2
C -0.9808 0.0484 -3.5850
C -0.4694 -0.3386 -2.5639
C 0.1610 -0.8563 -1.3989
N 0.0526 -0.2145 -0.2952
O 0.7492 -0.9136 0.6985
C 0.7031 -0.3092 1.9391
C -0.0571 0.9747 2.0593
O 1.2803 -0.8666 2.8236
H -1.4365 0.4041 -4.4758
H 0.7227 -1.7827 -1.4567
H 0.3536 1.7242 1.3878
H 0.0176 1.3014 3.0901
H -1.0963 0.8287 1.7769

### C#C/C=N\OC(C)=O, C5H5NO2

Vibrational wavenumbers, cm⁻¹: 22, 58, 102, 138, 220, 264, 348, 413, 570, 599, 631, 660, 671, 700, 895, 912, 964, 1023, 1030, 1069, 1219, 1338, 1407, 1481, 1486, 1639, 1858, 2165, 3068, 3144, 3185, 3202, 3461
Zero-point energy: 57.1 kcal/mol
Entropy at 298.15 K (vibrations below 60 cm^-1 counted as 60): 386.9 J/(mol K)
Rotational constants (GHz): 4.676, 1.207, 0.965

13
C5H5NO2
C 0.4489 0.0952 3.1044
C 0.6214 -0.6748 2.1920
C 0.8485 -1.6273 1.1575
N 0.5920 -1.4794 -0.0903
O 0.0396 -0.2149 -0.3163
C -0.2618 -0.0018 -1.6465
C -0.8412 1.3737 -1.7797
O -0.0815 -0.7940 -2.5170
H 0.2937 0.7844 3.8971
H 1.2803 -2.5852 1.4104
H -1.7297 1.4607 -1.1585
H -0.1205 2.1115 -1.4338
H -1.0897 1.5520 -2.8193